**Computed enthalpies of isomers (isolated molecules, 298.15 K)**

**C19H25NO2 (±0.3 kcal/mol)**

isomer	ΔH relative to the lowest isomer listed (kcal/mol)
O=[N+]([O-])[C@@H]1C[C@@H]2CC[C@@H]3CCC[C@]3(CCc3ccccc3)[C@@H]21	0.0
O=[N+]([O-])[C@@H]1C[C@H]2CC[C@@H]3CCC[C@]3(CCc3ccccc3)[C@@H]21	1.5
O=[N+]([O-])[C@@H]1C[C@H]2CC[C@@H]3CCC[C@@]3(CCc3ccccc3)[C@@H]21	5.8
O=[N+]([O-])[C@@H]1C[C@@H]2CC[C@@H]3CCC[C@@]3(CCc3ccccc3)[C@@H]21	6.6

**C7H7NO3 (±0.5 kcal/mol)**

isomer	ΔH relative to the lowest isomer listed (kcal/mol)
COC(=O)c1cncc(O)c1	0.0
COc1cncc(C(=O)O)c1	0.2

**C9H18O (±0.2 kcal/mol)**

isomer	ΔH relative to the lowest isomer listed (kcal/mol)
CC[C@@H]1CCC[C@H](CC)O1	0.0
CC[C@@H]1CCC[C@@H](CC)O1	2.7

**C6H8BrN (±0.18 kcal/mol)**

isomer	ΔH relative to the lowest isomer listed (kcal/mol)
N/C=C/C=C/C=C\Br	0.0
N/C=C/C=C/C=C/Br	0.7
N/C=C/C=C\C=C/Br	1.3
N/C=C/C=C\C=C\Br	1.7

**C2H4BrO4P (±0.18 kcal/mol)**

isomer	ΔH relative to the lowest isomer listed (kcal/mol)
O=P(O)(O)O/C=C\Br	0.0
O=P(O)(O)O/C=C/Br	1.0

**C16H22ClNO2S (±0.3 kcal/mol)**

isomer	ΔH relative to the lowest isomer listed (kcal/mol)
CC(C)(C)c1ccc(C(=O)[C@@H](Cl)[C@@]2(CN)COSC2)cc1	0.0
CC(C)(C)c1ccc(C(=O)[C@@H](Cl)[C@]2(CN)COSC2)cc1	0.6